Bond strengths (calculated, gas phase, 298.15 K, ±0.5 kcal/mol)

**O=COCCl**

bond: radicals formed; bond dissociation enthalpy (kcal/mol)
- C-H: O=[C]OCCl + hydrogen atom ([H]); 98.0
- C-H: O=CO[CH]Cl + hydrogen atom ([H]); 97.1
- C-O: formyl radical ([CH]=O) + [O]CCl; 94.3
- C-O: [O]C=O + [CH2]Cl; 86.6
- C-Cl: [CH2]OC=O + chlorine atom ([Cl]); 80.5

**O=COCO**

- O-H: [O]COC=O + hydrogen atom ([H]); 107.5
- C-O: [CH2]OC=O + hydroxyl radical ([OH]); 100.4
- C-H: O=[C]OCO + hydrogen atom ([H]); 99.7
- C-O: formyl radical ([CH]=O) + [O]CO; 98.6
- C-H: O=CO[CH]O + hydrogen atom ([H]); 98.2
- C-O: [O]C=O + [CH2]O; 95.1

**O=COCOC(F)(F)F**

- C-F: O=COCO[C](F)F + fluorine atom ([F]); 126.9
- C-H: O=CO[CH]OC(F)(F)F + hydrogen atom ([H]); 100.4
- C-O: [O]COC=O + F[C](F)F; 99.4
- C-H: O=[C]OCOC(F)(F)F + hydrogen atom ([H]); 98.3
- C-O: [CH2]OC=O + [O]C(F)(F)F; 97.2
- C-O: formyl radical ([CH]=O) + [O]COC(F)(F)F; 94.9
- C-O: [O]C=O + [CH2]OC(F)(F)F; 91.3

**O=COC[N+](=O)[O-]**

- C-H: O=[C]OC[N+](=O)[O-] + hydrogen atom ([H]); 101.7
- C-H: O=CO[CH][N+](=O)[O-] + hydrogen atom ([H]); 100.4
- C-O: formyl radical ([CH]=O) + [O]C[N+](=O)[O-]; 97.8
- C-O: [O]C=O + [CH2][N+](=O)[O-]; 88.8
- C-N: [CH2]OC=O + O=[N+][O-]; 57.8

**O=COCc1ccc(C(F)(F)F)cc1**

- C-F: O=COCc1ccc([C](F)F)cc1 + fluorine atom ([F]); 118.8
- C-H: O=COCc1c[c]c(C(F)(F)F)cc1 + hydrogen atom ([H]); 114.2
- C-H: O=COCc1[c]cc(C(F)(F)F)cc1 + hydrogen atom ([H]); 113.5
- C-C: O=COCc1cc[c]cc1 + F[C](F)F; 110.4
- C-C: [CH2]OC=O + FC(F)(F)c1cc[c]cc1; 102.0
- C-O: formyl radical ([CH]=O) + [O]Cc1ccc(C(F)(F)F)cc1; 99.6
- C-H: O=[C]OCc1ccc(C(F)(F)F)cc1 + hydrogen atom ([H]); 99.2
- C-H: O=CO[CH]c1ccc(C(F)(F)F)cc1 + hydrogen atom ([H]); 86.3
- C-O: [O]C=O + [CH2]c1ccc(C(F)(F)F)cc1; 78.4

**O=COCc1ccc(Cl)cc1**

- C-H: O=COCc1c[c]c(Cl)cc1 + hydrogen atom ([H]); 114.6
- C-H: O=COCc1[c]cc(Cl)cc1 + hydrogen atom ([H]); 113.1
- C-C: [CH2]OC=O + Clc1cc[c]cc1; 102.5
- C-O: formyl radical ([CH]=O) + [O]Cc1ccc(Cl)cc1; 99.8
- C-H: O=[C]OCc1ccc(Cl)cc1 + hydrogen atom ([H]); 99.0
- C-Cl: O=COCc1cc[c]cc1 + chlorine atom ([Cl]); 97.0
- C-H: O=CO[CH]c1ccc(Cl)cc1 + hydrogen atom ([H]); 86.4
- C-O: [O]C=O + [CH2]c1ccc(Cl)cc1; 78.5